Conformers of N#Cn1nnc(C(=O)O[C@H](CS)[N+](=O)[O-])n1, calculated (isolated molecules, atoms numbered as in the SMILES, hydrogens last, machine-learned potential, ±0.1 kcal/mol):

conformer: shape, energy above the lowest (kcal/mol)
1: N5-C6-C7-O8 175°; C6-C7-O9-C10 -180°; C7-O9-C10-C11 -168°; O9-C10-C11-S12 66°; C10-C11-S12-H20 -68°, 0.00
2: N5-C6-C7-O8 -3°; C6-C7-O9-C10 -179°; C7-O9-C10-C11 -168°; O9-C10-C11-S12 67°; C10-C11-S12-H20 -68°, 0.13
3: N5-C6-C7-O8 0°; C6-C7-O9-C10 -178°; C7-O9-C10-C11 -167°; O9-C10-C11-S12 68°; C10-C11-S12-H20 81°, 1.09
4: N5-C6-C7-O8 175°; C6-C7-O9-C10 -175°; C7-O9-C10-C11 -164°; O9-C10-C11-S12 -63°; C10-C11-S12-H20 -81°, 1.17
5: N5-C6-C7-O8 1°; C6-C7-O9-C10 -179°; C7-O9-C10-C11 -174°; O9-C10-C11-S12 164°; C10-C11-S12-H20 62°, 1.96